## Bonds broken and formed (computed, gas phase, 298.15 K, bond dissociation enthalpies in kcal/mol, from a machine-learned potential, ±0.4 kcal/mol)

CC(N)=NO + [H][H] → CC(=N)N + O
Broken: N-O in CC(N)=NO 66.5, H-H in [H][H] 104.1
Formed: N-H in CC(=N)N 96.2, O-H in O 118.6
ΔH = 170.6 - 214.8 = -44.2 kcal/mol